# Enthalpies of isomers of C6H5ClO3 (computed, isolated molecules, 298.15 K, ±1.9 kJ/mol)

isomer	relative enthalpy (kJ/mol)
CC(=O)Oc1cocc1Cl	72.4
O=C(O)c1ccc(CCl)o1	0.0